# Isomers (calculated, gas phase, 298.15 K)

## C11H12N2O2 (±1 kJ/mol)

isomer: enthalpy above the lowest of these (kJ/mol)
C[C@@H]1C(=O)NC(=O)[C@H]1c1ccc(N)cc1: 0
C[C@@H]1C(=O)NC(=O)[C@@H]1c1ccc(N)cc1: 5

## C13H14N8O2 (±1.4 kJ/mol)

NC(=O)c1cc(C/N=C/c2nn[nH]n2)nc(C(=O)C2CCC2)n1: 0
NC(=O)c1cc(C/N=C\c2nn[nH]n2)nc(C(=O)C2CCC2)n1: 3

## C10H18BNO5 (±1.1 kJ/mol)

CC(=O)[C@@]1(NO)OCC[C@H]2CCC[C@]21B(O)O: 0
CC(=O)[C@@]1(NO)OCC[C@@H]2CCC[C@@]21B(O)O: 4
CC(=O)[C@@]1(NO)OCC[C@H]2CCC[C@@]21B(O)O: 8
CC(=O)[C@@]1(NO)OCC[C@@H]2CCC[C@]21B(O)O: 21

## C13H16ClNO4S (±1.3 kJ/mol)

CCO/C(=N/c1cc(Cl)c(C(=O)O)s1)[C@@H]1CCCOC1: 0
CCO/C(=N\c1cc(Cl)c(C(=O)O)s1)[C@@H]1CCCOC1: 12

## C16H23ClN2O3 (±1.3 kJ/mol)

Cc1cc2c(cn1)[C@@H]([C@H](O[C@@H]1C[C@@H](Cl)CCO1)N(C)C)CO2: 0
Cc1cc2c(cn1)[C@@H]([C@@H](O[C@H]1C[C@H](Cl)CCO1)N(C)C)CO2: 2
Cc1cc2c(cn1)[C@@H]([C@@H](O[C@@H]1C[C@H](Cl)CCO1)N(C)C)CO2: 12

## C4H11NOS2 (±1.5 kJ/mol)

CSC[C@@](N)(O)SC: 0
CN(C)CSSCO: 38
COCSSCCN: 57
CS[C@@H](N)C[S@](C)=O: 79
C[S@@](=O)[C@H](CN)CS: 80
C[S@@](=O)CSCCN: 91

## C11H13ClF2 (±3 kJ/mol)

Cc1ccc([C@@H](Cl)CCC(F)F)cc1: 0
Cc1ccc(CC[C@@H](Cl)C(F)F)cc1: 4
FC(F)[C@@H](Cl)CCCc1ccccc1: 17

## C5H8BrNO2 (±0.8 kJ/mol)

O=[N+]([O-])[C@@H]1CC[C@@H](Br)C1: 0
O=[N+]([O-])[C@@H]1CC[C@H](Br)C1: 7